Computed isomers (isolated molecules, 298.15 K):

C11H13NOS (±0.2 kcal/mol):

isomer: enthalpy above the lowest of these (kcal/mol)
C=C[C@@H](N)S/C=C\Oc1ccccc1: 0.3
C=C[C@@H](N)S/C=C/Oc1ccccc1: 0.0

C8H15NO3S (±0.6 kcal/mol):

CN(C)[C@@H]1CC[C@H](S(C)(=O)=O)C1=O: 15.6
CS(=O)(=O)[C@@H]1CN(C2CC2)CCO1: 41.8
CS(=O)(=O)N1CCO[C@@H](C2CC2)C1: 30.8
CC(=O)C1CCN(S(C)(=O)=O)CC1: 0.0

C13H12N2O (±0.7 kcal/mol):

C#CC/C(=N\Cc1ccc(C#N)cc1)OC: 53.3
CC#CCN(C=O)Cc1ccc(C#N)cc1: 33.9
C=C/C=C(/C(=O)CC#N)c1ccc(N)cc1: 19.4
CC(=O)CC[C@@H](C#N)c1ccc(C#N)cc1: 0.0
C=C(C)[C@@H]1C(=O)N[C@H]1c1ccc(C#N)cc1: 13.3
C#CC/N=C(\Cc1ccc(C#N)cc1)OC: 53.7
C#CCCC(=O)NCc1ccc(C#N)cc1: 26.8
C#CCCN(C=O)Cc1ccc(C#N)cc1: 35.7